Relaxed molecules: computed positions (Å); atoms in the order of the SMILES, hydrogens last

| atom | x (Å) | y (Å) | z (Å) |
| --- | --- | --- | --- |
| C1 | 3.384 | -2.677 | 2.690 |
| C2 | 2.567 | -2.861 | 1.656 |
| C3 | 1.225 | -2.219 | 1.537 |
| C4 | 1.003 | -1.507 | 0.217 |
| O5 | 1.815 | -1.553 | -0.686 |
| C6 | -0.279 | -0.764 | 0.101 |
| C7 | -0.570 | -0.082 | -1.007 |
| C8 | -1.816 | 0.712 | -1.221 |
| O9 | -2.651 | 0.562 | -0.080 |
| C10 | -1.498 | 2.169 | -1.477 |
| C11 | -1.890 | 2.747 | -2.614 |
| C12 | -0.751 | 2.895 | -0.400 |
| H13 | 3.112 | -2.029 | 3.513 |
| H14 | 4.345 | -3.167 | 2.740 |
| H15 | 2.868 | -3.501 | 0.837 |
| H16 | 1.053 | -1.508 | 2.348 |
| H17 | 0.425 | -2.965 | 1.620 |
| H18 | -0.970 | -0.784 | 0.933 |
| H19 | 0.145 | -0.081 | -1.823 |
| H20 | -2.320 | 0.314 | -2.109 |
| H21 | -3.432 | 1.101 | -0.225 |
| H22 | -2.424 | 2.190 | -3.372 |
| H23 | -1.677 | 3.788 | -2.817 |
| H24 | -0.673 | 3.955 | -0.630 |
| H25 | -1.249 | 2.777 | 0.561 |
| H26 | 0.255 | 2.488 | -0.290 |

Bonds of each atom but hydrogen, with their lengths:
C1: C2 1.331, H13 1.082, H14 1.080
C2: C1 1.331, C3 1.492, H15 1.082
C3: C2 1.492, C4 1.516, H16 1.092, H17 1.097
C4: C3 1.516, O5 1.215, C6 1.486
O5: C4 1.215
C6: C4 1.486, C7 1.333, H18 1.082
C7: C6 1.333, C8 1.493, H19 1.085
C8: C7 1.493, O9 1.422, C10 1.513, H20 1.096
O9: C8 1.422, H21 0.960
C10: C8 1.513, C11 1.334, C12 1.498
C11: C10 1.334, H22 1.082, H23 1.082
C12: C10 1.498, H24 1.087, H25 1.089, H26 1.091

Double bonds: C1=C2, C4=O5, C6=C7, C10=C11

C8 [C@@H]: H20, O9, C10 clockwise seen from C7
C6=C7 E: C4 and C8 on opposite sides

SMILES: C=CCC(=O)/C=C/[C@@H](O)C(=C)C

---

| atom | x (Å) | y (Å) | z (Å) |
| --- | --- | --- | --- |
| N1 | 1.326 | -2.084 | 4.557 |
| C2 | 1.102 | -2.112 | 3.422 |
| C3 | 0.837 | -2.107 | 1.985 |
| C4 | 1.316 | -0.810 | 1.345 |
| C5 | 1.031 | -0.769 | -0.133 |
| O6 | 0.445 | -1.675 | -0.692 |
| C7 | 1.495 | 0.455 | -0.889 |
| C8 | 0.455 | 0.915 | -1.914 |
| O9 | 0.298 | -0.007 | -2.966 |
| C10 | -0.864 | 1.184 | -1.255 |
| C11 | -2.145 | 0.958 | -1.634 |
| C12 | -2.969 | 1.439 | -0.563 |
| C13 | -2.124 | 1.915 | 0.380 |
| O14 | -0.828 | 1.765 | -0.020 |
| H15 | -0.231 | -2.236 | 1.820 |
| H16 | 1.332 | -2.963 | 1.530 |
| H17 | 2.387 | -0.662 | 1.499 |
| H18 | 0.824 | 0.056 | 1.797 |
| H19 | 2.410 | 0.195 | -1.426 |
| H20 | 1.727 | 1.261 | -0.192 |
| H21 | 0.823 | 1.834 | -2.375 |
| H22 | 0.119 | -0.860 | -2.550 |
| H23 | -2.454 | 0.509 | -2.560 |
| H24 | -4.042 | 1.428 | -0.507 |
| H25 | -2.267 | 2.370 | 1.343 |

Bonds of each atom but hydrogen, with their lengths:
N1: C2 1.157
C2: N1 1.157, C3 1.461
C3: C2 1.461, C4 1.524, H15 1.088, H16 1.088
C4: C3 1.524, C5 1.506, H17 1.092, H18 1.094
C5: C4 1.506, O6 1.215, C7 1.512
O6: C5 1.215
C7: C5 1.512, C8 1.531, H19 1.092, H20 1.091
C8: C7 1.531, O9 1.408, C10 1.499, H21 1.092
O9: C8 1.408, H22 0.966
C10: C8 1.499, C11 1.355, O14 1.365
C11: C10 1.355, C12 1.434, H23 1.075
C12: C11 1.434, C13 1.353, H24 1.075
C13: C12 1.353, O14 1.365, H25 1.075
O14: C10 1.365, C13 1.365

Double bond: C5=O6
Triple bond: N1#C2
Aromatic bonds: C10:C11, C10:O14, C11:C12, C12:C13, C13:O14

C8 [C@@H]: H21, O9, C10 clockwise seen from C7

SMILES: N#CCCC(=O)C[C@@H](O)c1ccco1

---

| atom | x (Å) | y (Å) | z (Å) |
| --- | --- | --- | --- |
| O1 | 0.807 | 3.440 | 1.779 |
| C2 | -0.534 | 2.971 | 1.867 |
| C3 | -0.658 | 1.536 | 1.496 |
| C4 | -1.345 | 0.496 | 2.084 |
| C5 | -1.158 | -0.649 | 1.271 |
| C6 | -0.348 | -0.284 | 0.213 |
| C7 | 0.182 | -1.074 | -0.887 |
| C8 | 1.273 | -0.658 | -1.653 |
| C9 | 1.725 | -1.463 | -2.691 |
| N10 | 1.184 | -2.638 | -3.017 |
| C11 | 0.143 | -3.035 | -2.276 |
| C12 | -0.388 | -2.305 | -1.226 |
| N13 | -0.058 | 1.049 | 0.370 |
| H14 | 1.339 | 2.917 | 2.383 |
| H15 | -1.098 | 3.603 | 1.182 |
| H16 | -0.948 | 3.114 | 2.868 |
| H17 | -1.917 | 0.561 | 2.992 |
| H18 | -1.541 | -1.638 | 1.453 |
| H19 | 1.792 | 0.268 | -1.442 |
| H20 | 2.570 | -1.146 | -3.288 |
| H21 | -0.293 | -3.987 | -2.548 |
| H22 | -1.246 | -2.681 | -0.687 |
| H23 | 0.513 | 1.603 | -0.243 |

Bonds of each atom but hydrogen, with their lengths:
O1: C2 1.423, H14 0.960
C2: O1 1.423, C3 1.487, H15 1.089, H16 1.093
C3: C2 1.487, C4 1.378, N13 1.366
C4: C3 1.378, C5 1.417, H17 1.075
C5: C4 1.417, C6 1.382, H18 1.076
C6: C5 1.382, C7 1.454, N13 1.373
C7: C6 1.454, C8 1.396, C12 1.398
C8: C7 1.396, C9 1.389, H19 1.082
C9: C8 1.389, N10 1.334, H20 1.082
N10: C9 1.334, C11 1.338
C11: N10 1.338, C12 1.385, H21 1.082
C12: C7 1.398, C11 1.385, H22 1.081
N13: C3 1.366, C6 1.373, H23 1.004

Aromatic bonds: C3:C4, C3:N13, C4:C5, C5:C6, C6:N13, C7:C8, C7:C12, C8:C9, C9:N10, N10:C11, C11:C12

SMILES: OCc1ccc(-c2ccncc2)[nH]1

---

| atom | x (Å) | y (Å) | z (Å) |
| --- | --- | --- | --- |
| C1 | 2.641 | -1.270 | -0.723 |
| S2 | 1.550 | -0.801 | 0.616 |
| O3 | 2.042 | 0.525 | 1.093 |
| C4 | 0.083 | -0.507 | -0.392 |
| C5 | -1.104 | 0.019 | 0.434 |
| N6 | -2.403 | -0.330 | -0.163 |
| B7 | -1.095 | 1.606 | 0.720 |
| O8 | -2.295 | 2.244 | 0.714 |
| O9 | 0.014 | 2.329 | 0.956 |
| H10 | 3.622 | -1.431 | -0.281 |
| H11 | 2.283 | -2.192 | -1.180 |
| H12 | 2.683 | -0.459 | -1.446 |
| H13 | -0.158 | -1.484 | -0.821 |
| H14 | 0.367 | 0.176 | -1.197 |
| H15 | -1.076 | -0.480 | 1.411 |
| H16 | -2.450 | -0.008 | -1.121 |
| H17 | -2.549 | -1.331 | -0.179 |
| H18 | -2.986 | 1.593 | 0.550 |
| H19 | 0.829 | 1.799 | 1.010 |

Bonds of each atom but hydrogen, with their lengths:
C1: S2 1.790, H10 1.088, H11 1.090, H12 1.087
S2: C1 1.790, O3 1.493, C4 1.804
O3: S2 1.493
C4: S2 1.804, C5 1.539, H13 1.094, H14 1.093
C5: C4 1.539, N6 1.472, B7 1.613, H15 1.097
N6: C5 1.472, H16 1.012, H17 1.012
B7: C5 1.613, O8 1.359, O9 1.345
O8: B7 1.359, H18 0.963
O9: B7 1.345, H19 0.974

Double bond: S2=O3

C5 [C@H]: H15, N6, B7 anticlockwise seen from C4

SMILES: C[S@@](=O)C[C@H](N)B(O)O